# Electron affinities of radicals, calculated (isolated molecules, 298.15 K, ±2 kJ/mol)

radical: anion | electron affinity (kJ/mol)
- C=C(C)CNC(=O)[C](N)F: C=C(C)CNC(=O)[C-](N)F | 104.7
- CC1CCCc2cc(Cl)c(C=NO)c(N[NH])c21: CC1CCCc2cc(Cl)c(C=NO)c(N[NH-])c21 | 134.9
- O=C(O)[C]1CC=CCC1: O=C(O)[C-]1CC=CCC1 | 152.5
- CC1CCCc2cc(Cl)c(C=NO)c([N]N)c21: CC1CCCc2cc(Cl)c(C=NO)c([N-]N)c21 | 159.4
- [O]OC1CC(F)CO1: [O-]OC1CC(F)CO1 | 182.2
- C[C](C=O)OC(C)=O: CC(=O)O[C-](C)C=O | 192.5
- [CH2]C(=O)OC(C)C=O: [CH2-]C(=O)OC(C)C=O | 211.0
- CC1CCCc2cc(Cl)c(C=N[O])c(NN)c21: CC1CCCc2cc(Cl)c(C=N[O-])c(NN)c21 | 225.7
- [O]Cc1ccc2nc(Br)[nH]c2c1: [O-]Cc1ccc2nc(Br)[nH]c2c1 | 228.3
- CC[N]C(=O)NCF: CC[N-]C(=O)NCF | 265.8
- CCNC(=O)[N]CF: CCNC(=O)[N-]CF | 268.8
- C=C(C)C[N]C(=O)C(N)F: C=C(C)C[N-]C(=O)C(N)F | 306.1
- CCOC(=O)c1cccc(C([NH])=O)c1: CCOC(=O)c1cccc(C([NH-])=O)c1 | 311.1
- [O]C(=O)C1CC=CCC1: O=C([O-])C1CC=CCC1 | 329.7
- OCc1ccc2c(c1)[N]C(Br)=N2: OCc1ccc2nc(Br)[n-]c2c1 | 352.9